# Calculated reaction enthalpies from bond strengths (gas phase, 298.15 K, bond dissociation enthalpies in kcal/mol, ±0.5 kcal/mol)

CNc1ccc(F)[nH]1 + C → CNC + Fc1ccc[nH]1
Broken: N-C in CNc1ccc(F)[nH]1 105.1, C-H in C 104.7
Formed: N-C in CNC 81.2, C-H in Fc1ccc[nH]1 120.4
ΔH = 209.8 - 201.6 = 8.2 kcal/mol